**Isomers, calculated (gas phase, 298.15 K)**

**C11H10F3N3 (±3 kJ/mol)**

isomer: ΔH relative to the lowest isomer listed (kJ/mol)
- C[C@H](c1ccccn1)n1nccc1C(F)(F)F: 12.5
- FC(F)(F)c1ccnn1CCc1ccccn1: 12.3
- FC(F)(F)c1cccc(NCc2cc[nH]n2)c1: 0.0

**C7H8 (±1.4 kJ/mol)**

- C#CCC=C=CC: 205.3
- C#CCCC=C=C: 205.3
- CC#CC=C=CC: 181.9
- C#C/C=C(\C)C=C: 120.2
- C=C/C=C\C#CC: 117.3
- C1=CC=CCC=C1: 0.0

**C15H13N3 (±3 kJ/mol)**

- CN(c1ccccc1)c1ccnc2ncccc12: 45.8
- c1ccc(CCc2ncnc3cnccc23)cc1: 8.3
- c1ccc(CNc2cccc3cccnc23)nc1: 1.5
- CN(c1ccccc1)c1ncc2ccccc2n1: 0.0

**C5H10BNO3 (±0.8 kJ/mol)**

- C=C[C@H](O)N/C=C/B(O)O: 4.8
- C=C[C@H](O)N/C=C\B(O)O: 0.0

**C10H8O5 (±3 kJ/mol)**

- COc1ccc(C(=O)C(=O)C(=O)O)cc1: 89.5
- O=C(CC(=O)C(=O)O)Oc1ccccc1: 0.0

**C14H17NO2 (±1.1 kJ/mol)**

- CC(=O)O[C@H]1CCC=C[C@H]1c1ccc(N)cc1: 2.1
- CC(=O)O[C@H]1CCC=C[C@@H]1c1ccc(N)cc1: 0.0